Calculated torsional energies (isolated molecules, the rest relaxed at each angle, atoms numbered as in the SMILES, hydrogens last, ±0.1 kcal/mol):

**O=C=Cc1ccc([N+](=O)[O-])cc1**

C6-C7-N8-O9 angle (degrees): relative energy (kcal/mol)
0: 0.0
60: 4.1
120: 4.1
180: 0.0
240: 4.1
300: 4.1

**COC(=S)CF**

C1-O2-C3-S4 angle (degrees): relative energy (kcal/mol)
0: 0.0
60: 8.7
120: 11.1
180: 7.8
240: 11.1
300: 8.7

**Nc1ccc([C@@H]2CCCO2)cc1**

C4-C5-C6-C7 angle (degrees): relative energy (kcal/mol)
0: 1.4
60: 0.3
120: 0.5
180: 1.4
240: 0.3
300: 0.5